**Reaction enthalpies from bond strengths (calculated, isolated molecules, 298.15 K, bond dissociation enthalpies in kcal/mol, from a machine-learned potential, ±0.5 kcal/mol)**

CN(C)CC(C)(C)C(N)=O + F → NF + CN(C)CC(C)(C)C=O; broken N-C in CN(C)CC(C)(C)C(N)=O 99.0, F-H in F 136.3; formed N-F in NF 69.7, C-H in CN(C)CC(C)(C)C=O 88.9; ΔH 235.3 - 158.6 = 76.7 kcal/mol

CN(C)CC(C)(C)N + Cl → CN(C)CC(C)(C)Cl + N; broken C-N in CN(C)CC(C)(C)N 84.7, Cl-H in Cl 103.0; formed C-Cl in CN(C)CC(C)(C)Cl 83.5, N-H in N 107.2; ΔH 187.7 - 190.7 = -3.0 kcal/mol

COC(=O)C(C)(C)C + Cl → COC(=O)C(C)(C)CCl + [H][H]; broken C-H in COC(=O)C(C)(C)C 102.3, Cl-H in Cl 103.0; formed C-Cl in COC(=O)C(C)(C)CCl 85.5, H-H in [H][H] 104.1; ΔH 205.3 - 189.6 = 15.7 kcal/mol

COC(=O)C(C)(C)CC#N + [H][H] → COC=O + CC(C)CC#N; broken C-C in COC(=O)C(C)(C)CC#N 91.1, H-H in [H][H] 104.1; formed C-H in COC=O 99.4, C-H in CC(C)CC#N 98.0; ΔH 195.2 - 197.4 = -2.2 kcal/mol

COC(=O)C(C)(C)CC(F)(F)F + S → CC(C)(S)CC(F)(F)F + COC=O; broken C-C in COC(=O)C(C)(C)CC(F)(F)F 88.3, S-H in S 90.9; formed C-S in CC(C)(S)CC(F)(F)F 69.6, C-H in COC=O 99.4; ΔH 179.2 - 169.0 = 10.2 kcal/mol

COC(=O)C(C)(C)CCN + C → CCC(C)(C)C(=O)OC + CN; broken C-C in COC(=O)C(C)(C)CCN 83.6, C-H in C 104.7; formed C-C in CCC(C)(C)C(=O)OC 90.2, C-H in CN 92.7; ΔH 188.3 - 182.9 = 5.4 kcal/mol